**Calculated interaction energies of C#C/C=N/CF and CBr (bromomethane), N···Br (isolated molecules, molecules kept rigid in the shapes that they have in contact, zero with the same shapes far apart, ±0.4 kJ/mol)**

| distance (Å) | interaction energy (kJ/mol) |
| --- | --- |
| 3.19 | -9.5 |
| 3.39 | -15.4 |
| 3.59 | -16.8 |
| 3.79 | -15.9 |
| 3.99 | -14.1 |
| 4.29 | -11.0 |
| 4.59 | -8.3 |
| 5.09 | -5.1 |
| 5.59 | -3.1 |
| 6.59 | -1.3 |
| 7.59 | -0.6 |
| 9.59 | -0.2 |